## Conformers (computed, isolated molecules, atoms numbered as in the SMILES, hydrogens last, machine-learned potential, ±0.1 kcal/mol)

### C[Si](C)(C)[C@H]1CN[C@H](Oc2cccnn2)C1

conformer,shape,relative energy (kcal/mol)
1,C1-Si2-C5-C6 59°; N7-C8-O9-C10 69°; C8-O9-C10-C11 178°,0.00
2,C1-Si2-C5-C6 52°; N7-C8-O9-C10 69°; C8-O9-C10-C11 -177°,0.73
3,C1-Si2-C5-C6 -175°; N7-C8-O9-C10 167°; C8-O9-C10-C11 -178°,1.44
4,C1-Si2-C5-C6 180°; N7-C8-O9-C10 166°; C8-O9-C10-C11 -178°,1.45

### C[Si](C)(C)[C@H]1CN[C@@H](Oc2cccnn2)C1

conformer,shape,relative energy (kcal/mol)
1,C1-Si2-C5-C6 -63°; N7-C8-O9-C10 -68°; C8-O9-C10-C11 180°,0.00
2,C1-Si2-C5-C6 178°; N7-C8-O9-C10 -68°; C8-O9-C10-C11 -180°,0.01
3,C1-Si2-C5-C6 -59°; N7-C8-O9-C10 -70°; C8-O9-C10-C11 178°,2.37

### C[Si](C)(C)[C@H]1CN[C@H](S(N)(=O)=O)C[C@@H]1Cl

conformer,shape,relative energy (kcal/mol)
1,C1-Si2-C5-C6 149°; N7-C8-S9-N10 -62°; C8-S9-N10-H30 55°; Si2 on C5 equatorial; S9 on C8 equatorial; Cl15 on C14 equatorial,0.00
2,C1-Si2-C5-C6 32°; N7-C8-S9-N10 -67°; C8-S9-N10-H30 -128°; Si2 on C5 equatorial; S9 on C8 equatorial; Cl15 on C14 equatorial,0.45
3,C1-Si2-C5-C6 151°; N7-C8-S9-N10 169°; C8-S9-N10-H30 122°; Si2 on C5 equatorial; S9 on C8 equatorial; Cl15 on C14 equatorial,1.84
4,C1-Si2-C5-C6 151°; N7-C8-S9-N10 -52°; C8-S9-N10-H30 115°; Si2 on C5 equatorial; S9 on C8 equatorial; Cl15 on C14 equatorial,2.79
5,C1-Si2-C5-C6 -54°; N7-C8-S9-N10 169°; C8-S9-N10-H30 -113°,5.11

### C[Si](C)(C)[C@H]1CN[C@@H](S(N)(=O)=O)C[C@H]1Cl

conformer,shape,relative energy (kcal/mol)
1,C1-Si2-C5-C6 -42°; N7-C8-S9-N10 50°; C8-S9-N10-H30 94°; Si2 on C5 equatorial; S9 on C8 axial; Cl15 on C14 axial,0.00
2,C1-Si2-C5-C6 78°; N7-C8-S9-N10 -68°; C8-S9-N10-H30 134°; Si2 on C5 equatorial; S9 on C8 axial; Cl15 on C14 axial,0.53
3,C1-Si2-C5-C6 -42°; N7-C8-S9-N10 161°; C8-S9-N10-H30 135°; Si2 on C5 equatorial; S9 on C8 axial; Cl15 on C14 axial,0.88
4,C1-Si2-C5-C6 -74°; N7-C8-S9-N10 -170°; C8-S9-N10-H30 114°,1.93
5,C1-Si2-C5-C6 160°; N7-C8-S9-N10 -55°; C8-S9-N10-H30 127°,2.17

### C[Si](C)(C)[C@H]1CN[C@@H](S(N)(=O)=O)C[C@@H]1Cl

conformer,shape,relative energy (kcal/mol)
1,C1-Si2-C5-C6 150°; N7-C8-S9-N10 -164°; C8-S9-N10-H30 -122°; Si2 on C5 equatorial; S9 on C8 axial; Cl15 on C14 equatorial,0.00
2,C1-Si2-C5-C6 152°; N7-C8-S9-N10 -54°; C8-S9-N10-H30 -75°; Si2 on C5 equatorial; S9 on C8 axial; Cl15 on C14 equatorial,1.81
3,C1-Si2-C5-C6 169°; N7-C8-S9-N10 -54°; C8-S9-N10-H30 54°,3.03
4,C1-Si2-C5-C6 50°; N7-C8-S9-N10 -60°; C8-S9-N10-H30 -142°,3.68
5,C1-Si2-C5-C6 -70°; N7-C8-S9-N10 52°; C8-S9-N10-H30 -98°,5.15

### C[Si](C)(C)C1CNC1

conformer,shape,relative energy (kcal/mol)
1,C1-Si2-C5-C6 72°,0.00
2,C1-Si2-C5-C6 51°,0.42